Computed enthalpies of isomers (gas phase, 298.15 K)

C7H15PS2 (±0.5 kcal/mol)

| isomer | enthalpy above the lowest of these (kcal/mol) |
| --- | --- |
| C=C(C)CSSCP(C)C | 0.0 |
| CP(C)CSSCC1CC1 | 10.6 |

C4H10BNO2 (±0.18 kcal/mol)

| isomer | enthalpy above the lowest of these (kcal/mol) |
| --- | --- |
| NC[C@H]1C[C@@H]1B(O)O | 0.0 |
| NC[C@H]1C[C@H]1B(O)O | 1.1 |

C14H19NO2S (±0.3 kcal/mol)

| isomer | enthalpy above the lowest of these (kcal/mol) |
| --- | --- |
| O=S(=O)(C[C@@]12CCC[C@@H]1CCC2)c1ccccn1 | 0.0 |
| O=S(=O)(C[C@@]12CCC[C@H]1CCC2)c1ccccn1 | 9.9 |

C13H13N7O2 (±0.9 kcal/mol)

| isomer | enthalpy above the lowest of these (kcal/mol) |
| --- | --- |
| Cc1nnc(C(=O)c2ccnc3c2N(C#N)C[C@H](NN)C3)o1 | 107.5 |
| O[C@H](CC[C@H](c1ccncc1)c1nnon1)c1cnnnc1 | 161.4 |
| NCc1nc[nH]c1C(=O)Nc1nc2ccc(C(N)=O)cc2[nH]1 | 0.0 |
| CC(=O)Nc1n[nH]c(NC(=O)c2cc3cc(C)cnc3[nH]2)n1 | 21.4 |

C10H13NO2 (±0.2 kcal/mol)

| isomer | enthalpy above the lowest of these (kcal/mol) |
| --- | --- |
| COc1ccc([C@H]2N[C@@H]2CO)cc1 | 0.0 |
| COc1ccc([C@H]2N[C@H]2CO)cc1 | 0.0 |

C12H15NO2 (±0.2 kcal/mol)

| isomer | enthalpy above the lowest of these (kcal/mol) |
| --- | --- |
| C=C[C@H](CCO)O/C=C/c1ccncc1 | 1.2 |
| C=C[C@H](CCO)O/C=C\c1ccncc1 | 0.0 |

C17H23FN6 (±0.3 kcal/mol)

| isomer | enthalpy above the lowest of these (kcal/mol) |
| --- | --- |
| F[C@H]1C[C@@H]2CCCC[C@H]2CCCN1/C=N/c1cc2n[nH]nc2cn1 | 0.0 |
| F[C@H]1C[C@H]2CCCC[C@@H]2CCCN1/C=N\c1cc2n[nH]nc2cn1 | 11.2 |
| F[C@H]1C[C@H]2CCCC[C@H]2CCCN1/C=N\c1cc2n[nH]nc2cn1 | 9.9 |
| F[C@H]1C[C@H]2CCCC[C@H]2CCCN1/C=N/c1cc2n[nH]nc2cn1 | 2.8 |

C17H32N2OS (±0.9 kcal/mol)

| isomer | enthalpy above the lowest of these (kcal/mol) |
| --- | --- |
| C=C[C@]1(OC)CC[C@@H](SC)CC[C@H]2C[C@@H](N)CC[C@@]21CN | 20.7 |
| C[C@H]1CCC[C@H](N[C@]23C[C@H](N(C)C)CC[C@H]2[C@H](C)SO3)C1 | 0.0 |
| CS[C@H]1CNC[C@H](OCCC[C@]23CCCC[C@H]2CC3)NC1 | 19.0 |